**Computed dissociation curves of C=C(O)CS and F (hydrogen fluoride), O···H (gas phase, molecules kept rigid in the shapes that they have in contact, zero with the same shapes far apart, machine-learned potential, ±0.4 kJ/mol)**

distance (Å): interaction energy (kJ/mol)
1.31: -4.0
1.51: -31.1
1.71: -36.6
1.91: -33.9
2.11: -28.8
2.41: -21.1
2.71: -15.1
3.21: -8.8
3.71: -5.4
4.71: -2.4
5.71: -1.2
7.71: -0.5